Bond lengths and angles (computed, gas phase, atoms numbered as in the SMILES, hydrogens last)

CN(/C=C\CCl)Cc1ccc(Cl)cc1

bond: length (Å)
C1-N2: 1.447
N2-C3: 1.368
C3=C4: 1.352
C4-C5: 1.480
C5-Cl6: 1.825
N2-C7: 1.441
C7-C8: 1.515
C8:C9: 1.395
C9:C10: 1.388
C10:C11: 1.389
C11-Cl12: 1.731
C11:C13: 1.387
C13:C14: 1.392
C14:C8: 1.392
C1-H15: 1.087
C1-H16: 1.094
C1-H17: 1.091
C3-H18: 1.084
C4-H19: 1.081
C5-H20: 1.084
C5-H21: 1.084
C7-H22: 1.093
C7-H23: 1.090
C9-H24: 1.083
C10-H25: 1.080
C13-H26: 1.080
C14-H27: 1.082

angle: value (degrees)
C1-N2-C3: 119.2
C1-N2-C7: 115.8
C3-N2-C7: 123.6
N2-C3-C4: 131.9
C3-C4-C5: 129.2
C4-C5-Cl6: 113.0
N2-C7-C8: 115.2
C7-C8-C9: 119.5
C7-C8-C14: 121.7
C9-C8-C14: 118.8
C8-C9-C10: 121.1
C9-C10-C11: 119.1
C10-C11-Cl12: 119.4
C10-C11-C13: 121.0

CO/C=C\C(=O)CCOC

bond: length (Å)
C1-O2: 1.423
O2-C3: 1.347
C3=C4: 1.341
C4-C5: 1.474
C5=O6: 1.218
C5-C7: 1.516
C7-C8: 1.508
C8-O9: 1.412
O9-C10: 1.407
C1-H11: 1.084
C1-H12: 1.090
C1-H13: 1.090
C3-H14: 1.085
C4-H15: 1.080
C7-H16: 1.093
C7-H17: 1.089
C8-H18: 1.096
C8-H19: 1.094
C10-H20: 1.094
C10-H21: 1.095
C10-H22: 1.086

angle: value (degrees)
C1-O2-C3: 114.2
O2-C3-C4: 124.7
C3-C4-C5: 128.6
C4-C5-O6: 119.0
C4-C5-C7: 119.7
O6-C5-C7: 121.3
C5-C7-C8: 112.2
C7-C8-O9: 107.8
C8-O9-C10: 111.5

CSCC(=O)N(C)CC(F)F

bond: length (Å)
C1-S2: 1.801
S2-C3: 1.809
C3-C4: 1.513
C4=O5: 1.225
C4-N6: 1.360
N6-C7: 1.454
N6-C8: 1.448
C8-C9: 1.510
C9-F10: 1.356
C9-F11: 1.364
C1-H12: 1.087
C1-H13: 1.087
C1-H14: 1.087
C3-H15: 1.087
C3-H16: 1.088
C7-H17: 1.087
C7-H18: 1.090
C7-H19: 1.086
C8-H20: 1.087
C8-H21: 1.089
C9-H22: 1.087

angle: value (degrees)
C1-S2-C3: 99.3
S2-C3-C4: 111.9
C3-C4-O5: 120.2
C3-C4-N6: 118.3
O5-C4-N6: 121.5
C4-N6-C7: 123.8
C4-N6-C8: 116.7
C7-N6-C8: 118.9
N6-C8-C9: 111.6
C8-C9-F10: 109.2
C8-C9-F11: 109.5
F10-C9-F11: 107.2

C=C(C)C[C@H](Br)B(O)O

bond: length (Å)
C1=C2: 1.334
C2-C3: 1.499
C2-C4: 1.503
C4-C5: 1.528
C5-Br6: 1.965
C5-B7: 1.588
B7-O8: 1.360
B7-O9: 1.354
C1-H10: 1.081
C1-H11: 1.081
C3-H12: 1.088
C3-H13: 1.092
C3-H14: 1.092
C4-H15: 1.095
C4-H16: 1.091
C5-H17: 1.089
O8-H18: 0.960
O9-H19: 0.962

angle: value (degrees)
C1-C2-C3: 122.1
C1-C2-C4: 121.0
C3-C2-C4: 116.8
C2-C4-C5: 114.8
C4-C5-Br6: 110.3
C4-C5-B7: 112.9
Br6-C5-B7: 110.4
C5-B7-O8: 115.6
C5-B7-O9: 124.9
O8-B7-O9: 119.6

C[C@]12[C@@H](NN)OCC[C@@]1(NCCc1ccccn1)N(CS)C[C@H]2O

bond: length (Å)
C1-C2: 1.530
C2-C3: 1.529
C3-N4: 1.426
N4-N5: 1.425
C3-O6: 1.445
O6-C7: 1.421
C7-C8: 1.514
C8-C9: 1.537
C9-N10: 1.443
N10-C11: 1.454
C11-C12: 1.530
C12-C13: 1.503
C13:C14: 1.394
C14:C15: 1.386
C15:C16: 1.389
C16:C17: 1.388
C17:N18: 1.335
C9-N19: 1.478
N19-C20: 1.438
C20-S21: 1.828
N19-C22: 1.462
C22-C23: 1.541
C23-O24: 1.422
C9-C2: 1.562
N18:C13: 1.340
C23-C2: 1.547
C1-H25: 1.087
C1-H26: 1.090
C1-H27: 1.089
C3-H28: 1.096
N4-H29: 1.012
N5-H30: 1.015
N5-H31: 1.011
C7-H32: 1.095
C7-H33: 1.088
C8-H34: 1.091
C8-H35: 1.090
N10-H36: 1.013
C11-H37: 1.098
C11-H38: 1.092
C12-H39: 1.090
C12-H40: 1.091
C14-H41: 1.081
C15-H42: 1.081
C16-H43: 1.080
C17-H44: 1.083
C20-H45: 1.087
C20-H46: 1.094
S21-H47: 1.337
C22-H48: 1.091
C22-H49: 1.097
C23-H50: 1.089
O24-H51: 0.966

angle: value (degrees)
C1-C2-C3: 108.6
C1-C2-C9: 110.5
C1-C2-C23: 108.6
C3-C2-C9: 110.9
C3-C2-C23: 114.7
C9-C2-C23: 103.5
C2-C3-N4: 111.9
C2-C3-O6: 111.4
N4-C3-O6: 109.3
C3-N4-N5: 114.1
C3-O6-C7: 111.2
O6-C7-C8: 109.3
C7-C8-C9: 111.2
C8-C9-N10: 109.7

CC(=O)O[C@H](C)Cc1ccc(F)cc1

bond: length (Å)
C1-C2: 1.499
C2=O3: 1.205
C2-O4: 1.345
O4-C5: 1.445
C5-C6: 1.510
C5-C7: 1.526
C7-C8: 1.503
C8:C9: 1.393
C9:C10: 1.391
C10:C11: 1.381
C11-F12: 1.344
C11:C13: 1.384
C13:C14: 1.389
C14:C8: 1.396
C1-H15: 1.088
C1-H16: 1.084
C1-H17: 1.088
C5-H18: 1.089
C6-H19: 1.090
C6-H20: 1.089
C6-H21: 1.088
C7-H22: 1.090
C7-H23: 1.091
C9-H24: 1.082
C10-H25: 1.080
C13-H26: 1.080
C14-H27: 1.083

angle: value (degrees)
C1-C2-O3: 125.3
C1-C2-O4: 110.9
O3-C2-O4: 123.8
C2-O4-C5: 116.0
O4-C5-C6: 106.3
O4-C5-C7: 109.1
C6-C5-C7: 113.2
C5-C7-C8: 111.7
C7-C8-C9: 121.6
C7-C8-C14: 119.8
C9-C8-C14: 118.6
C8-C9-C10: 121.2
C9-C10-C11: 118.4
C10-C11-F12: 118.9